## Reaction enthalpies from bond strengths (calculated, gas phase, 298.15 K, bond dissociation enthalpies in kJ/mol, ±2 kJ/mol)

CC(=O)CC(=O)CC(C)(C)C + N → CN + CC(C)(C)CC(=O)CC=O: ΔH 81.4 kJ/mol
  broken: C-C in CC(=O)CC(=O)CC(C)(C)C 358.1, N-H in N 448.6
  formed: C-N in CN 352.4, C-H in CC(C)(C)CC(=O)CC=O 372.9